# Bond lengths and angles (computed, gas phase, atoms numbered as in the SMILES, hydrogens last)

## COC(=O)[C@@H]1CCC(=O)[C@H](CO)C1

bond: length (Å)
C1-O2: 1.433
O2-C3: 1.343
C3=O4: 1.204
C3-C5: 1.509
C5-C6: 1.533
C6-C7: 1.530
C7-C8: 1.509
C8=O9: 1.215
C8-C10: 1.516
C10-C11: 1.520
C11-O12: 1.411
C10-C13: 1.533
C13-C5: 1.522

angle: value (degrees)
C1-O2-C3: 114.5
O2-C3-O4: 123.5
O2-C3-C5: 111.0
O4-C3-C5: 125.5
C3-C5-C6: 109.5
C3-C5-C13: 111.0
C6-C5-C13: 110.6
C5-C6-C7: 110.6
C6-C7-C8: 111.0
C7-C8-O9: 122.1
C7-C8-C10: 115.6
O9-C8-C10: 122.4
C8-C10-C11: 111.6
C8-C10-C13: 109.8

## COC(=O)[C@@H]1CCC(=O)[C@@H](Cc2ccccc2)C1

bond: length (Å)
C1-O2: 1.432
O2-C3: 1.341
C3=O4: 1.206
C3-C5: 1.515
C5-C6: 1.526
C6-C7: 1.534
C7-C8: 1.510
C8=O9: 1.212
C8-C10: 1.519
C10-C11: 1.526
C11-C12: 1.504
C12:C13: 1.393
C13:C14: 1.392
C14:C15: 1.390
C15:C16: 1.392
C16:C17: 1.389
C10-C18: 1.534
C18-C5: 1.531
C17:C12: 1.397

angle: value (degrees)
C1-O2-C3: 114.8
O2-C3-O4: 123.2
O2-C3-C5: 111.0
O4-C3-C5: 125.8
C3-C5-C6: 111.7
C3-C5-C18: 110.6
C6-C5-C18: 110.8
C5-C6-C7: 112.5
C6-C7-C8: 111.6
C7-C8-O9: 122.8
C7-C8-C10: 114.8
O9-C8-C10: 122.4
C8-C10-C11: 112.4
C8-C10-C18: 108.3